Enthalpies of isomers (computed, isolated molecules, 298.15 K)

**C6H8ClFO2 (±0.5 kcal/mol)**

| isomer | relative enthalpy (kcal/mol) |
| --- | --- |
| C=C[C@@H](F)OC(=O)CCCl | 0.0 |
| O=C(/C=C/CCl)OCCF | 4.8 |
| O=C(/C=C/[C@@H](O)CCl)CF | 14.4 |
| O=C(/C=C/[C@@H](O)CF)CCl | 14.7 |

**C6H7F3O2 (±0.2 kcal/mol)**

| isomer | relative enthalpy (kcal/mol) |
| --- | --- |
| COC(=O)/C=C/CC(F)(F)F | 0.0 |
| COC(=O)/C=C\CC(F)(F)F | 0.4 |

**C5H7F3N2O2 (±0.5 kcal/mol)**

| isomer | relative enthalpy (kcal/mol) |
| --- | --- |
| NC(=O)CC(=O)NCC(F)(F)F | 0.0 |
| NC(=O)CNC(=O)CC(F)(F)F | 1.9 |
| O=CCNC(=O)NCC(F)(F)F | 18.4 |
| N=C(CC(F)(F)F)OCC(N)=O | 20.0 |
| O=[N+]([O-])N1CC[C@@H](C(F)(F)F)C1 | 98.8 |
| O=[N+]([O-])NC/C=C/CC(F)(F)F | 110.6 |

**C8H8F3NO (±0.2 kcal/mol)**

| isomer | relative enthalpy (kcal/mol) |
| --- | --- |
| C=C[C@@H](C#N)OC/C=C/C(F)(F)F | 0.0 |
| C=C[C@@H](C#N)OC/C=C\C(F)(F)F | 2.9 |

**C7H14O3 (±0.2 kcal/mol)**

| isomer | relative enthalpy (kcal/mol) |
| --- | --- |
| CO[C@@H]1CCC[C@@H](OC)O1 | 0.0 |
| CO[C@H]1CCC[C@@H](OC)O1 | 1.2 |

**C15H15N5O3S (±1 kcal/mol)**

| isomer | relative enthalpy (kcal/mol) |
| --- | --- |
| NCc1ccc(NC(=O)Oc2csnc2OCn2cccc2)cn1 | 0.0 |
| C[C@@H](CC#N)c1nc(S(=O)(=O)c2cnnc(CO)c2)nc2c1CC2 | 57.0 |
| CCOc1cc([N+](=O)[O-])cc(CSc2ncncc2C#N)c1CN | 62.3 |